Geometry, calculated (isolated molecules, Å, at the energy minimum):

20
C7H9NO3
C 1.9705 -3.5988 0.4198
H 0.4659 1.8001 -0.3236
O -1.3224 3.0288 -0.6880
C -2.7391 2.9046 -0.8975
C 2.3001 -2.1921 0.0352
C 0.3020 0.7735 -0.0445
O 1.1932 -1.3975 0.1775
C -2.1251 2.4232 0.3332
H 2.8557 -4.2153 0.3181
H 1.1748 -3.9730 -0.2209
N -2.0675 1.0384 0.6169
H -3.0192 2.1729 -1.6444
H 1.6081 -3.6221 1.4452
C 1.3347 -0.0698 -0.1468
H -1.0927 -0.7078 0.6879
H -3.2848 3.8387 -0.9052
O 3.3596 -1.7855 -0.3461
H -2.2249 3.0230 1.2307
H 2.3207 0.2147 -0.4795
C -1.0096 0.3440 0.4320
SMILES: CC(=O)O/C=C\C=N/[C@@H]1CO1

23
C9H10N2O2
H -0.1844 1.5163 -1.9264
N 2.1287 1.3778 1.5641
H 2.2880 1.3303 -1.7197
C -1.0086 -0.1413 0.0390
C 1.7254 1.4674 -0.8063
H 1.5240 2.1781 1.6097
C -2.1237 -0.4487 0.8142
H -2.6077 0.3430 1.3674
C 0.2474 1.5854 -0.9337
H -2.3087 -3.7722 0.1689
O -0.6058 1.1731 0.0763
C -0.3548 -1.1286 -0.6886
O 2.9856 -0.2408 0.2150
C -0.8356 -2.4357 -0.6343
H -3.4525 -1.9904 1.4624
H -0.3228 -3.2054 -1.1932
C -2.5869 -1.7543 0.8599
H 0.5317 -0.9043 -1.2622
C 2.3441 0.7821 0.3750
C -1.9465 -2.7553 0.1326
N 1.0163 2.7390 -0.5718
H 2.4219 0.9037 2.3973
H 1.1250 3.3806 -1.3456
SMILES: NC(=O)[C@@H]1N[C@@H]1Oc1ccccc1

23
C9H10N2O2
O 2.3805 0.2375 2.3309
C -1.0240 0.2100 -0.8367
C 0.0381 1.0998 -0.7261
C 1.9266 -0.8656 2.0877
C -0.0424 2.3263 -1.3846
H -0.1907 -0.3379 2.1642
C -1.1598 2.6607 -2.1355
H 0.9200 -1.6511 -0.4081
H -0.9489 -2.5076 1.6517
C -2.2153 1.7563 -2.2328
O -1.0559 -1.0172 -0.2115
H -1.2118 3.6148 -2.6387
H 0.9066 0.8686 -0.1269
H 0.7807 3.0208 -1.2974
N 2.6496 -2.0074 2.0730
C 0.4917 -1.0360 1.7012
H -2.9566 -0.1856 -1.6543
N 0.0275 -2.4082 1.3978
C -2.1508 0.5310 -1.5883
H 2.1709 -2.8852 1.9738
C 0.1431 -1.4592 0.3237
H -3.0907 2.0048 -2.8156
H 3.6118 -1.9697 2.3524
SMILES: NC(=O)[C@@H]1N[C@H]1Oc1ccccc1

17
C5H7N3O2
H 2.9101 -0.0201 0.3902
H -0.2021 -1.5379 -1.5148
H -1.0892 -1.3320 1.8631
H 2.7162 0.4198 -1.3213
H -0.8681 1.4132 0.5248
N -1.7411 1.0251 0.2145
O -3.0207 -0.8146 -0.1558
H -2.4424 1.6339 -0.1655
C -0.8822 -1.1709 0.8083
N 0.6553 -0.9946 -1.5621
C 0.9989 -0.4897 -0.4593
C -1.9878 -0.3004 0.2248
O 0.4012 -0.5632 0.7594
C 1.8140 1.7256 0.0583
H -0.8973 -2.1346 0.3024
N 1.4107 2.7577 0.3872
C 2.2246 0.3827 -0.3544
SMILES: N#CCC(=N)OCC(N)=O

36
C15H18O3
H 1.5683 2.8258 0.4233
C 1.2743 1.1250 1.7014
C 5.6604 -1.1498 0.8346
C 3.1241 -0.4453 1.7563
C -4.1395 -0.9399 -3.3023
H -2.8304 -2.2239 -2.1098
C -1.5348 0.6972 0.1957
H 3.8278 2.1330 -0.3152
H -0.3486 2.5178 1.7886
C 3.8317 0.3475 0.8561
H 1.3020 -0.6763 2.8568
C -2.3961 -0.1860 -0.3844
H -2.4873 -1.1852 1.1844
O 5.0740 0.0561 0.3862
H -1.1586 1.5269 -0.3820
H 3.5422 -1.3622 2.1418
H -1.9072 -1.3668 -3.3665
C -2.7674 -1.3146 -2.7039
C 1.9983 1.9062 0.7995
C -2.8779 -0.0711 -1.7838
H -4.0285 -0.3042 -4.1792
C -1.1169 0.5291 1.5650
H -4.8290 -1.7478 -3.5323
H 5.0478 -2.0110 0.5631
H -0.2100 1.4796 3.2211
H 5.8110 -1.1383 1.9155
C 3.2631 1.5285 0.3797
O -2.8820 -1.2303 0.2737
H -2.4267 0.8015 -2.2535
C 1.8534 -0.0502 2.1671
C -4.4085 -0.1042 -2.0334
H -4.8982 -0.6993 -1.2654
C -0.1191 1.5109 2.1368
H -4.9157 0.8519 -2.1373
O -1.5174 -0.4126 2.2661
H 6.6214 -1.2181 0.3362
SMILES: COc1ccc(CC(=O)/C=C(\O)C2CCC2)cc1

21
C8H8N2O3
O -1.5903 2.2357 0.0588
H -1.1561 -1.3411 0.8148
O -3.6381 -0.3072 1.4780
C -0.1758 0.5507 0.6616
H 4.0106 -1.2032 -0.4358
C 0.8815 0.0667 -0.2925
H -0.2799 0.4170 -2.0808
O -2.0774 0.6817 2.7461
H 2.3467 -0.3981 1.2153
C -1.4294 -0.2982 0.6462
C 2.1139 -0.3885 0.1593
C -2.3846 0.1015 1.7383
C 1.6545 -0.4005 -2.5111
H 1.5006 -0.4102 -3.5821
N -0.4385 1.9997 0.3124
H -4.1755 -0.0384 2.2339
N 2.8372 -0.8515 -2.0851
H 0.2367 0.6072 1.6703
C 3.0477 -0.8377 -0.7676
H -1.9382 -0.2482 -0.3139
C 0.6543 0.0626 -1.6659
SMILES: O=N[C@@H](CC(=O)O)c1ccncc1